Enthalpies of homolysis (calculated, gas phase, 298.15 K, some bonds left out, machine-learned potential, ±0.03 eV)

**Cc1cc(C#Cc2ccccn2)cc2c1CNCC2**

| bond | radicals formed | enthalpy of homolysis (eV) |
| --- | --- | --- |
| C-H | Cc1cc(C#Cc2ccccn2)cc2c1[CH]NCC2 + hydrogen atom ([H]) | 3.267 |
| C-H | Cc1cc(C#Cc2ccccn2)cc2c1CNC[CH]2 + hydrogen atom ([H]) | 3.778 |
| C-H | [CH2]c1cc(C#Cc2ccccn2)cc2c1CNCC2 + hydrogen atom ([H]) | 3.905 |
| C-H | Cc1cc(C#Cc2ccccn2)cc2c1CN[CH]C2 + hydrogen atom ([H]) | 4.010 |
| N-H | Cc1cc(C#Cc2ccccn2)cc2c1C[N]CC2 + hydrogen atom ([H]) | 4.098 |
| C-C | methyl radical ([CH3]) + C(#Cc1ccccn1)c1c[c]c2c(c1)CCNC2 | 4.469 |
| C-H | Cc1cc(C#Cc2ccc[c]n2)cc2c1CNCC2 + hydrogen atom ([H]) | 4.639 |
| C-H | Cc1cc(C#Cc2c[c]ccn2)cc2c1CNCC2 + hydrogen atom ([H]) | 4.859 |
| C-H | Cc1cc(C#Cc2cc[c]cn2)cc2c1CNCC2 + hydrogen atom ([H]) | 4.922 |
| C-H | Cc1cc(C#Cc2[c]cccn2)cc2c1CNCC2 + hydrogen atom ([H]) | 4.927 |
| C-H | Cc1[c]c(C#Cc2ccccn2)cc2c1CNCC2 + hydrogen atom ([H]) | 4.931 |
| C-H | Cc1cc(C#Cc2ccccn2)[c]c2c1CNCC2 + hydrogen atom ([H]) | 4.938 |
| C-C | [C]#Cc1cc(C)c2c(c1)CCNC2 + [c]1ccccn1 | 5.651 |

**CC(=O)Nc1cccc(NCOC(C)=O)c1**

| bond | radicals formed | enthalpy of homolysis (eV) |
| --- | --- | --- |
| C-N | CC(=O)Nc1cccc([NH])c1 + [CH2]OC(C)=O | 3.411 |
| C-N | acetyl radical (C[C]=O) + CC(=O)OCNc1cccc([NH])c1 | 3.608 |
| C-O | [CH2]Nc1cccc(NC(C)=O)c1 + CC([O])=O | 3.692 |
| C-C | methyl radical ([CH3]) + CC(=O)OCNc1cccc(N[C]=O)c1 | 3.804 |
| N-H | CC(=O)Nc1cccc([N]COC(C)=O)c1 + hydrogen atom ([H]) | 4.024 |
| C-C | CC(=O)Nc1cccc(NCO[C]=O)c1 + methyl radical ([CH3]) | 4.070 |
| N-H | CC(=O)[N]c1cccc(NCOC(C)=O)c1 + hydrogen atom ([H]) | 4.161 |
| C-H | CC(=O)Nc1cccc(N[CH]OC(C)=O)c1 + hydrogen atom ([H]) | 4.222 |
| C-H | [CH2]C(=O)Nc1cccc(NCOC(C)=O)c1 + hydrogen atom ([H]) | 4.245 |
| C-H | [CH2]C(=O)OCNc1cccc(NC(C)=O)c1 + hydrogen atom ([H]) | 4.271 |
| C-O | CC(=O)Nc1cccc(NC[O])c1 + acetyl radical (C[C]=O) | 4.415 |
| C-N | CC(=O)Nc1c[c]ccc1 + CC(=O)OC[NH] | 4.549 |
| C-N | CC([NH])=O + CC(=O)OCNc1c[c]ccc1 | 4.775 |
| C-H | CC(=O)Nc1[c]c(NCOC(C)=O)ccc1 + hydrogen atom ([H]) | 4.876 |
| C-H | CC(=O)Nc1c[c]cc(NCOC(C)=O)c1 + hydrogen atom ([H]) | 4.890 |
| C-H | CC(=O)Nc1[c]ccc(NCOC(C)=O)c1 + hydrogen atom ([H]) | 4.947 |
| C-H | CC(=O)Nc1cc[c]c(NCOC(C)=O)c1 + hydrogen atom ([H]) | 4.951 |

**C#CC1CC(C=Cc2ccc3ccc(C#N)cc3n2)CS1**

| bond | radicals formed | enthalpy of homolysis (eV) |
| --- | --- | --- |
| C-H | C#CC1C[C](C=Cc2ccc3ccc(C#N)cc3n2)CS1 + hydrogen atom ([H]) | 3.428 |
| C-H | C#C[C]1CC(C=Cc2ccc3ccc(C#N)cc3n2)CS1 + hydrogen atom ([H]) | 3.492 |
| C-H | C#CC1CC(C=Cc2ccc3ccc(C#N)cc3n2)[CH]S1 + hydrogen atom ([H]) | 3.973 |
| C-C | C#CC1C[CH]CS1 + [CH]=Cc1ccc2ccc(C#N)cc2n1 | 4.343 |
| C-H | C#CC1[CH]C(C=Cc2ccc3ccc(C#N)cc3n2)CS1 + hydrogen atom ([H]) | 4.345 |
| C-H | C#CC1CC(C=[C]c2ccc3ccc(C#N)cc3n2)CS1 + hydrogen atom ([H]) | 4.619 |
| C-H | C#CC1CC([C]=Cc2ccc3ccc(C#N)cc3n2)CS1 + hydrogen atom ([H]) | 4.711 |
| C-H | C#CC1CC(C=Cc2[c]cc3ccc(C#N)cc3n2)CS1 + hydrogen atom ([H]) | 4.877 |
| C-H | C#CC1CC(C=Cc2c[c]c3ccc(C#N)cc3n2)CS1 + hydrogen atom ([H]) | 4.892 |
| C-H | C#CC1CC(C=Cc2ccc3[c]cc(C#N)cc3n2)CS1 + hydrogen atom ([H]) | 4.918 |
| C-C | [CH]=CC1CSC(C#C)C1 + N#Cc1ccc2cc[c]nc2c1 | 4.931 |
| C-C | [C]#C + N#Cc1ccc2ccc(C=CC3C[CH]SC3)nc2c1 | 4.977 |
| C-H | C#CC1CC(C=Cc2ccc3c[c]c(C#N)cc3n2)CS1 + hydrogen atom ([H]) | 4.987 |
| C-H | C#CC1CC(C=Cc2ccc3ccc(C#N)[c]c3n2)CS1 + hydrogen atom ([H]) | 5.059 |
| C-H | [C]#CC1CC(C=Cc2ccc3ccc(C#N)cc3n2)CS1 + hydrogen atom ([H]) | 5.715 |
| C-C | C#CC1CC(C=Cc2ccc3cc[c]cc3n2)CS1 + [C]#N | 5.775 |

**C=CCC=NCC1CC1**

| bond | radicals formed | enthalpy of homolysis (eV) |
| --- | --- | --- |
| C-N | C=CCC=[N] + [CH2]C1CC1 | 3.152 |
| C-C | allyl radical ([CH2]C=C) + [CH]=NCC1CC1 | 3.262 |
| C-H | C=C[CH]C=NCC1CC1 + hydrogen atom ([H]) | 3.366 |
| C-H | C=CCC=N[CH]C1CC1 + hydrogen atom ([H]) | 3.627 |
| C-C | [CH2]N=CCC=C + [CH]1CC1 | 3.789 |
| C-C | vinyl radical ([CH]=C) + [CH2]C=NCC1CC1 | 3.874 |
| C-H | C=CC[C]=NCC1CC1 + hydrogen atom ([H]) | 4.227 |
| C-H | C=CCC=NC[C]1CC1 + hydrogen atom ([H]) | 4.651 |
| C-H | C=[C]CC=NCC1CC1 + hydrogen atom ([H]) | 4.689 |
| C-H | C=CCC=NCC1[CH]C1 + hydrogen atom ([H]) | 4.722 |
| C-H | [CH]=CCC=NCC1CC1 + hydrogen atom ([H]) | 4.823 |

**SC1CCN(c2ccccc2)CC1**

| bond | radicals formed | enthalpy of homolysis (eV) |
| --- | --- | --- |
| C-S | sulfanyl radical ([SH]) + [CH]1CCN(c2ccccc2)CC1 | 3.259 |
| S-H | [S]C1CCN(c2ccccc2)CC1 + hydrogen atom ([H]) | 3.804 |
| C-H | SC1C[CH]N(c2ccccc2)CC1 + hydrogen atom ([H]) | 3.917 |
| C-H | S[C]1CCN(c2ccccc2)CC1 + hydrogen atom ([H]) | 4.057 |
| C-N | SC1CC[N]CC1 + phenyl radical ([c]1ccccc1) | 4.157 |
| C-H | SC1[CH]CN(c2ccccc2)CC1 + hydrogen atom ([H]) | 4.383 |
| C-H | SC1CCN(c2[c]cccc2)CC1 + hydrogen atom ([H]) | 4.831 |
| C-H | SC1CCN(c2c[c]ccc2)CC1 + hydrogen atom ([H]) | 4.872 |
| C-H | SC1CCN(c2cc[c]cc2)CC1 + hydrogen atom ([H]) | 4.921 |

**CP(C)(=O)c1cccc(-c2ccc(N)cc2)c1**

| bond | radicals formed | enthalpy of homolysis (eV) |
| --- | --- | --- |
| C-P | methyl radical ([CH3]) + C[P](=O)c1cccc(-c2ccc(N)cc2)c1 | 3.700 |
| N-H | CP(C)(=O)c1cccc(-c2ccc([NH])cc2)c1 + hydrogen atom ([H]) | 3.903 |
| C-P | C[P](C)=O + Nc1ccc(-c2c[c]ccc2)cc1 | 4.225 |
| C-H | [CH2]P(C)(=O)c1cccc(-c2ccc(N)cc2)c1 + hydrogen atom ([H]) | 4.461 |
| C-N | CP(C)(=O)c1cccc(-c2cc[c]cc2)c1 + amino radical ([NH2]) | 4.537 |
| C-H | CP(C)(=O)c1[c]c(-c2ccc(N)cc2)ccc1 + hydrogen atom ([H]) | 4.820 |
| C-H | CP(C)(=O)c1[c]ccc(-c2ccc(N)cc2)c1 + hydrogen atom ([H]) | 4.849 |
| C-H | CP(C)(=O)c1cccc(-c2[c]cc(N)cc2)c1 + hydrogen atom ([H]) | 4.861 |
| C-H | CP(C)(=O)c1cc[c]c(-c2ccc(N)cc2)c1 + hydrogen atom ([H]) | 4.871 |
| C-H | CP(C)(=O)c1c[c]cc(-c2ccc(N)cc2)c1 + hydrogen atom ([H]) | 4.877 |
| C-H | CP(C)(=O)c1cccc(-c2c[c]c(N)cc2)c1 + hydrogen atom ([H]) | 4.908 |
| C-C | CP(C)(=O)c1c[c]ccc1 + Nc1cc[c]cc1 | 5.183 |